Enthalpies of homolysis (calculated, isolated molecules, 298.15 K, some bonds left out, machine-learned potential, ±0.5 kcal/mol)

CC(=O)c1cocc1C(N)=O

bond: radicals formed | enthalpy of homolysis (kcal/mol)
C-C: methyl radical, [CH3] + NC(=O)c1cocc1[C]=O | 86.5
C-H: [CH2]C(=O)c1cocc1C(N)=O + hydrogen atom, [H] | 97.0
C-N: CC(=O)c1cocc1[C]=O + amino radical, [NH2] | 103.3
C-C: acetyl radical, C[C]=O + NC(=O)c1[c]coc1 | 107.6
C-C: CC(=O)c1[c]coc1 + N[C]=O | 111.0
N-H: CC(=O)c1cocc1C([NH])=O + hydrogen atom, [H] | 115.9
C-H: CC(=O)c1[c]occ1C(N)=O + hydrogen atom, [H] | 118.8
C-H: CC(=O)c1co[c]c1C(N)=O + hydrogen atom, [H] | 122.2

CCC(Br)B(O)O

C-Br: CC[CH]B(O)O + bromine atom, [Br] | 67.0
C-C: ethyl radical, [CH2]C + OB(O)[CH]Br | 82.3
C-C: methyl radical, [CH3] + [CH2]C(Br)B(O)O | 87.9
C-H: CC[C](Br)B(O)O + hydrogen atom, [H] | 90.3
C-H: [CH2]CC(Br)B(O)O + hydrogen atom, [H] | 102.2
C-B: CC[CH]Br + O[B]O | 102.6
O-H: CCC(Br)B([O])O + hydrogen atom, [H] | 116.1
B-O: CCC(Br)[B]O + hydroxyl radical, [OH] | 148.4

COc1coc(C(C)(C)C)n1

C-O: methyl radical, [CH3] + CC(C)(C)c1nc([O])co1 | 57.9
C-C: COc1coc([C](C)C)n1 + methyl radical, [CH3] | 72.6
C-H: [CH2]Oc1coc(C(C)(C)C)n1 + hydrogen atom, [H] | 97.9
C-H: [CH2]C(C)(C)c1nc(OC)co1 + hydrogen atom, [H] | 102.7
C-O: methoxy radical, C[O] + CC(C)(C)c1n[c]co1 | 106.9
C-C: COc1co[c]n1 + tert-butyl radical, C[C](C)C | 109.9
C-H: COc1[c]oc(C(C)(C)C)n1 + hydrogen atom, [H] | 121.9

N=C(CCl)CC(N)=O

C-Cl: [CH2]C(=N)CC(N)=O + chlorine atom, [Cl] | 74.5
C-C: [CH2]C(=N)CCl + N[C]=O | 80.2
C-C: N=[C]CC(N)=O + [CH2]Cl | 86.6
C-H: N=C([CH]Cl)CC(N)=O + hydrogen atom, [H] | 88.5
C-C: N=[C]CCl + [CH2]C(N)=O | 89.6
C-H: N=C([CH]C(N)=O)CCl + hydrogen atom, [H] | 90.1
N-H: [N]=C(CCl)CC(N)=O + hydrogen atom, [H] | 93.8
C-N: N=C(CCl)C[C]=O + amino radical, [NH2] | 101.1
N-H: [NH]C(=O)CC(=N)CCl + hydrogen atom, [H] | 114.2

CCNS(=O)(=O)CCN

N-S: CC[NH] + NCC[S](=O)=O | 75.4
C-S: CCN[S](=O)=O + [CH2]CN | 76.0
C-C: methyl radical, [CH3] + [CH2]NS(=O)(=O)CCN | 84.9
C-C: [CH2]S(=O)(=O)NCC + [CH2]N | 86.6
C-N: [CH2]CS(=O)(=O)NCC + amino radical, [NH2] | 86.6
C-N: ethyl radical, [CH2]C + [NH]S(=O)(=O)CCN | 89.4
C-H: CCNS(=O)(=O)C[CH]N + hydrogen atom, [H] | 91.0
C-H: C[CH]NS(=O)(=O)CCN + hydrogen atom, [H] | 96.3
N-H: CCNS(=O)(=O)CC[NH] + hydrogen atom, [H] | 99.8
C-H: CCNS(=O)(=O)[CH]CN + hydrogen atom, [H] | 101.3
N-H: CC[N]S(=O)(=O)CCN + hydrogen atom, [H] | 101.5
C-H: [CH2]CNS(=O)(=O)CCN + hydrogen atom, [H] | 103.1

ClC(Cl)c1ccccc1

C-Cl: chlorine atom, [Cl] + Cl[CH]c1ccccc1 | 67.3
C-H: Cl[C](Cl)c1ccccc1 + hydrogen atom, [H] | 95.3
C-C: Cl[CH]Cl + phenyl radical, [c]1ccccc1 | 98.5
C-H: ClC(Cl)c1c[c]ccc1 + hydrogen atom, [H] | 113.0
C-H: ClC(Cl)c1cc[c]cc1 + hydrogen atom, [H] | 113.1
C-H: ClC(Cl)c1[c]cccc1 + hydrogen atom, [H] | 113.2